Computed bond dissociation enthalpies of CC(=O)OC1CCN(CN)C1 (isolated molecules, 298.15 K, from a machine-learned potential, ±0.5 kcal/mol):

| bond | radicals formed | bond dissociation enthalpy (kcal/mol) |
| --- | --- | --- |
| C-N | CC(=O)OC1CC[N]C1 + [CH2]N | 73.8 |
| C-N | [CH2]N1CCC(OC(C)=O)C1 + amino radical, [NH2] | 80.3 |
| C-O | CC([O])=O + NCN1C[CH]CC1 | 88.4 |
| C-H | CC(=O)OC1[CH]N(CN)CC1 + hydrogen atom, [H] | 89.1 |
| C-H | CC(=O)OC1C[CH]N(CN)C1 + hydrogen atom, [H] | 91.3 |
| C-H | CC(=O)OC1CCN([CH]N)C1 + hydrogen atom, [H] | 92.2 |
| C-C | methyl radical, [CH3] + NCN1CCC(O[C]=O)C1 | 94.2 |
| C-H | CC(=O)O[C]1CCN(CN)C1 + hydrogen atom, [H] | 98.4 |
| C-H | [CH2]C(=O)OC1CCN(CN)C1 + hydrogen atom, [H] | 98.6 |
| C-H | CC(=O)OC1[CH]CN(CN)C1 + hydrogen atom, [H] | 99.1 |
| C-O | acetyl radical, C[C]=O + NCN1CCC([O])C1 | 100.2 |
| N-H | CC(=O)OC1CCN(C[NH])C1 + hydrogen atom, [H] | 100.9 |